Computed electron affinities of radicals (isolated molecules, 298.15 K, ±0.4 kcal/mol):

radical,anion,electron affinity (kcal/mol)
C=C=C[CH]C(N)=O,C=C=C[CH-]C(N)=O,37.0
C=C=CCC([NH])=O,C=C=CCC([NH-])=O,69.3